# Computed isomers (isolated molecules, 298.15 K, ±0.014 eV)

## C18H24N2O2

| isomer | relative enthalpy (eV) |
| --- | --- |
| C=C[C@H]1CC[C@]2(C#C[C@@H]3COC[C@@H](C#N)C3)CCNC[C@H]2O1 | 0.142 |
| C=C[C@H]1CC[C@@]2(C#C[C@H]3COC[C@H](C#N)C3)CCNC[C@@H]2O1 | 0.000 |
| C=C[C@H]1CC[C@@]2(C#C[C@H]3COC[C@H](C#N)C3)CCNC[C@H]2O1 | 0.132 |

## C6H5F5O2

| isomer | relative enthalpy (eV) |
| --- | --- |
| O=C(CCC(=O)C(F)(F)F)C(F)F | 0.351 |
| O=C(CC(F)F)C(=O)CC(F)(F)F | 0.066 |
| O=C(/C=C(\O)C(F)F)CC(F)(F)F | 0.000 |

## C14H26N2O3

| isomer | relative enthalpy (eV) |
| --- | --- |
| CN[C@]1(O)C[C@H](C)O[C@H]([C@H](O)[C@H]2[C@H](N)[C@@H]3CC[C@@H]32)C1 | 0.000 |
| CN[C@]1(O)C[C@H](C)O[C@H]([C@H](O)[C@@H]2[C@@H](N)[C@@H]3CC[C@@H]32)C1 | 0.067 |